**Bond lengths and angles, calculated (gas phase, atoms numbered as in the SMILES, hydrogens last)**

**C#CCC(=O)[C@]1([N+](=O)[O-])OC[C@@H](Cl)c2nc(C(C)=O)ccc21**

| bond | length (Å) |
| --- | --- |
| C1#C2 | 1.204 |
| C2-C3 | 1.460 |
| C3-C4 | 1.519 |
| C4=O5 | 1.201 |
| C4-C6 | 1.546 |
| C6-N7 | 1.563 |
| N7=O8 | 1.215 |
| N7-O9 | 1.215 |
| C6-O10 | 1.372 |
| O10-C11 | 1.427 |
| C11-C12 | 1.513 |
| C12-Cl13 | 1.777 |
| C12-C14 | 1.507 |
| C14:N15 | 1.330 |
| N15:C16 | 1.333 |
| C16-C17 | 1.506 |
| C17-C18 | 1.500 |
| C17=O19 | 1.213 |
| C16:C20 | 1.394 |
| C20:C21 | 1.382 |
| C21:C22 | 1.394 |
| C22-C6 | 1.509 |
| C22:C14 | 1.396 |
| C1-H23 | 1.062 |
| C3-H24 | 1.088 |
| C3-H25 | 1.091 |
| C11-H26 | 1.085 |
| C11-H27 | 1.093 |
| C12-H28 | 1.089 |
| C18-H29 | 1.089 |
| C18-H30 | 1.085 |
| C18-H31 | 1.089 |
| C20-H32 | 1.079 |
| C21-H33 | 1.080 |

| angle | value (degrees) |
| --- | --- |
| C1-C2-C3 | 178.5 |
| C2-C3-C4 | 112.6 |
| C3-C4-O5 | 123.1 |
| C3-C4-C6 | 116.0 |
| O5-C4-C6 | 120.9 |
| C4-C6-N7 | 105.2 |
| C4-C6-O10 | 107.2 |
| C4-C6-C22 | 110.9 |
| N7-C6-O10 | 108.7 |
| N7-C6-C22 | 109.9 |
| O10-C6-C22 | 114.5 |
| C6-N7-O8 | 115.9 |
| C6-N7-O9 | 117.4 |
| O8-N7-O9 | 126.7 |

**C#CCC(=O)[C@]12CC[C@H]1[C@@H](C=C)[C@H](C(=O)Nc1ncccn1)OC2**

| bond | length (Å) |
| --- | --- |
| C1#C2 | 1.205 |
| C2-C3 | 1.459 |
| C3-C4 | 1.530 |
| C4=O5 | 1.209 |
| C4-C6 | 1.511 |
| C6-C7 | 1.558 |
| C7-C8 | 1.545 |
| C8-C9 | 1.548 |
| C9-C10 | 1.528 |
| C10-C11 | 1.500 |
| C11=C12 | 1.332 |
| C10-C13 | 1.525 |
| C13-C14 | 1.520 |
| C14=O15 | 1.210 |
| C14-N16 | 1.386 |
| N16-C17 | 1.383 |
| C17:N18 | 1.341 |
| N18:C19 | 1.328 |
| C19:C20 | 1.389 |
| C20:C21 | 1.384 |
| C21:N22 | 1.334 |
| C13-O23 | 1.422 |
| O23-C24 | 1.414 |
| C9-C6 | 1.547 |
| N22:C17 | 1.331 |
| C24-C6 | 1.524 |
| C1-H25 | 1.062 |
| C3-H26 | 1.093 |
| C3-H27 | 1.088 |
| C7-H28 | 1.089 |
| C7-H29 | 1.088 |
| C8-H30 | 1.087 |
| C8-H31 | 1.090 |
| C9-H32 | 1.089 |
| C10-H33 | 1.090 |
| C11-H34 | 1.086 |
| C12-H35 | 1.081 |
| C12-H36 | 1.081 |
| C13-H37 | 1.094 |
| N16-H38 | 1.009 |
| C19-H39 | 1.082 |
| C20-H40 | 1.078 |
| C21-H41 | 1.083 |
| C24-H42 | 1.088 |
| C24-H43 | 1.096 |

| angle | value (degrees) |
| --- | --- |
| C1-C2-C3 | 179.1 |
| C2-C3-C4 | 114.3 |
| C3-C4-O5 | 119.2 |
| C3-C4-C6 | 119.0 |
| O5-C4-C6 | 121.9 |
| C4-C6-C7 | 116.6 |
| C4-C6-C9 | 115.2 |
| C4-C6-C24 | 113.5 |
| C7-C6-C9 | 87.7 |
| C7-C6-C24 | 111.0 |
| C9-C6-C24 | 110.1 |
| C6-C7-C8 | 88.1 |
| C7-C8-C9 | 88.1 |
| C8-C9-C10 | 122.1 |

**C#CCC(=O)[C@]12CC[C@@H]1[C@H](C=C)[C@H](C(=O)Nc1ncccn1)OC2**

| bond | length (Å) |
| --- | --- |
| C1#C2 | 1.205 |
| C2-C3 | 1.460 |
| C3-C4 | 1.532 |
| C4=O5 | 1.209 |
| C4-C6 | 1.523 |
| C6-C7 | 1.568 |
| C7-C8 | 1.561 |
| C8-C9 | 1.540 |
| C9-C10 | 1.522 |
| C10-C11 | 1.498 |
| C11=C12 | 1.332 |
| C10-C13 | 1.559 |
| C13-C14 | 1.524 |
| C14=O15 | 1.207 |
| C14-N16 | 1.373 |
| N16-C17 | 1.385 |
| C17:N18 | 1.328 |
| N18:C19 | 1.333 |
| C19:C20 | 1.386 |
| C20:C21 | 1.388 |
| C21:N22 | 1.329 |
| C13-O23 | 1.428 |
| O23-C24 | 1.436 |
| C9-C6 | 1.539 |
| N22:C17 | 1.341 |
| C24-C6 | 1.513 |
| C1-H25 | 1.062 |
| C3-H26 | 1.088 |
| C3-H27 | 1.093 |
| C7-H28 | 1.087 |
| C7-H29 | 1.089 |
| C8-H30 | 1.087 |
| C8-H31 | 1.085 |
| C9-H32 | 1.098 |
| C10-H33 | 1.092 |
| C11-H34 | 1.080 |
| C12-H35 | 1.082 |
| C12-H36 | 1.080 |
| C13-H37 | 1.096 |
| N16-H38 | 1.008 |
| C19-H39 | 1.082 |
| C20-H40 | 1.078 |
| C21-H41 | 1.082 |
| C24-H42 | 1.095 |
| C24-H43 | 1.086 |

| angle | value (degrees) |
| --- | --- |
| C1-C2-C3 | 178.5 |
| C2-C3-C4 | 112.9 |
| C3-C4-O5 | 118.7 |
| C3-C4-C6 | 117.3 |
| O5-C4-C6 | 123.9 |
| C4-C6-C7 | 105.6 |
| C4-C6-C9 | 117.0 |
| C4-C6-C24 | 111.2 |
| C7-C6-C9 | 85.5 |
| C7-C6-C24 | 129.1 |
| C9-C6-C24 | 106.8 |
| C6-C7-C8 | 87.8 |
| C7-C8-C9 | 85.7 |
| C8-C9-C10 | 136.2 |

**C#CCC(=O)[C@H]1c2ncn([C@H](N)Cl)c2[C@H](C(C)C)C[C@@H]1O**

| bond | length (Å) |
| --- | --- |
| C1#C2 | 1.205 |
| C2-C3 | 1.459 |
| C3-C4 | 1.521 |
| C4=O5 | 1.212 |
| C4-C6 | 1.520 |
| C6-C7 | 1.501 |
| C7:N8 | 1.377 |
| N8:C9 | 1.305 |
| C9:N10 | 1.366 |
| N10-C11 | 1.435 |
| C11-N12 | 1.412 |
| C11-Cl13 | 1.836 |
| N10:C14 | 1.395 |
| C14-C15 | 1.503 |
| C15-C16 | 1.543 |
| C16-C17 | 1.525 |
| C16-C18 | 1.526 |
| C15-C19 | 1.538 |
| C19-C20 | 1.516 |
| C20-O21 | 1.414 |
| C20-C6 | 1.527 |
| C14:C7 | 1.371 |
| C1-H22 | 1.061 |
| C3-H23 | 1.088 |
| C3-H24 | 1.092 |
| C6-H25 | 1.095 |
| C9-H26 | 1.077 |
| C11-H27 | 1.084 |
| N12-H28 | 1.009 |
| N12-H29 | 1.010 |
| C15-H30 | 1.095 |
| C16-H31 | 1.092 |
| C17-H32 | 1.091 |
| C17-H33 | 1.090 |
| C17-H34 | 1.090 |
| C18-H35 | 1.090 |
| C18-H36 | 1.091 |
| C18-H37 | 1.091 |
| C19-H38 | 1.089 |
| C19-H39 | 1.093 |
| C20-H40 | 1.096 |
| O21-H41 | 0.962 |

| angle | value (degrees) |
| --- | --- |
| C1-C2-C3 | 179.0 |
| C2-C3-C4 | 112.8 |
| C3-C4-O5 | 120.4 |
| C3-C4-C6 | 118.3 |
| O5-C4-C6 | 121.3 |
| C4-C6-C7 | 112.8 |
| C4-C6-C20 | 111.4 |
| C7-C6-C20 | 107.1 |
| C6-C7-N8 | 125.1 |
| C6-C7-C14 | 123.0 |
| N8-C7-C14 | 111.7 |
| C7-N8-C9 | 104.7 |
| N8-C9-N10 | 112.7 |
| C9-N10-C11 | 120.5 |

**C#CCC(=O)[C@H]1c2ncn([C@@H](N)Cl)c2[C@H](C(C)C)C[C@H]1O**

| bond | length (Å) |
| --- | --- |
| C1#C2 | 1.205 |
| C2-C3 | 1.460 |
| C3-C4 | 1.522 |
| C4=O5 | 1.212 |
| C4-C6 | 1.522 |
| C6-C7 | 1.497 |
| C7:N8 | 1.380 |
| N8:C9 | 1.308 |
| C9:N10 | 1.367 |
| N10-C11 | 1.431 |
| C11-N12 | 1.415 |
| C11-Cl13 | 1.835 |
| N10:C14 | 1.386 |
| C14-C15 | 1.491 |
| C15-C16 | 1.548 |
| C16-C17 | 1.525 |
| C16-C18 | 1.523 |
| C15-C19 | 1.543 |
| C19-C20 | 1.534 |
| C20-O21 | 1.413 |
| C20-C6 | 1.536 |
| C14:C7 | 1.366 |
| C1-H22 | 1.061 |
| C3-H23 | 1.092 |
| C3-H24 | 1.088 |
| C6-H25 | 1.093 |
| C9-H26 | 1.077 |
| C11-H27 | 1.084 |
| N12-H28 | 1.011 |
| N12-H29 | 1.010 |
| C15-H30 | 1.097 |
| C16-H31 | 1.093 |
| C17-H32 | 1.090 |
| C17-H33 | 1.090 |
| C17-H34 | 1.091 |
| C18-H35 | 1.090 |
| C18-H36 | 1.091 |
| C18-H37 | 1.090 |
| C19-H38 | 1.091 |
| C19-H39 | 1.090 |
| C20-H40 | 1.088 |
| O21-H41 | 0.963 |

| angle | value (degrees) |
| --- | --- |
| C1-C2-C3 | 178.0 |
| C2-C3-C4 | 109.9 |
| C3-C4-O5 | 121.0 |
| C3-C4-C6 | 116.2 |
| O5-C4-C6 | 122.8 |
| C4-C6-C7 | 108.7 |
| C4-C6-C20 | 113.4 |
| C7-C6-C20 | 108.8 |
| C6-C7-N8 | 124.9 |
| C6-C7-C14 | 123.9 |
| N8-C7-C14 | 111.2 |
| C7-N8-C9 | 105.0 |
| N8-C9-N10 | 112.1 |
| C9-N10-C11 | 126.5 |

**C#CCC(=O)N[C@]1(C(=O)OC)CC[C@@H](/C=N/O)C1**

| bond | length (Å) |
| --- | --- |
| C1#C2 | 1.205 |
| C2-C3 | 1.458 |
| C3-C4 | 1.527 |
| C4=O5 | 1.221 |
| C4-N6 | 1.345 |
| N6-C7 | 1.448 |
| C7-C8 | 1.520 |
| C8=O9 | 1.206 |
| C8-O10 | 1.336 |
| O10-C11 | 1.435 |
| C7-C12 | 1.553 |
| C12-C13 | 1.523 |
| C13-C14 | 1.534 |
| C14-C15 | 1.487 |
| C15=N16 | 1.273 |
| N16-O17 | 1.406 |
| C14-C18 | 1.536 |
| C18-C7 | 1.558 |
| C1-H19 | 1.062 |
| C3-H20 | 1.090 |
| C3-H21 | 1.090 |
| N6-H22 | 1.010 |
| C11-H23 | 1.086 |
| C11-H24 | 1.086 |
| C11-H25 | 1.083 |
| C12-H26 | 1.088 |
| C12-H27 | 1.089 |
| C13-H28 | 1.088 |
| C13-H29 | 1.091 |
| C14-H30 | 1.089 |
| C15-H31 | 1.090 |
| O17-H32 | 0.959 |
| C18-H33 | 1.086 |
| C18-H34 | 1.091 |

| angle | value (degrees) |
| --- | --- |
| C1-C2-C3 | 177.4 |
| C2-C3-C4 | 115.8 |
| C3-C4-O5 | 119.8 |
| C3-C4-N6 | 116.2 |
| O5-C4-N6 | 124.0 |
| C4-N6-C7 | 123.2 |
| N6-C7-C8 | 105.0 |
| N6-C7-C12 | 112.8 |
| N6-C7-C18 | 113.6 |
| C8-C7-C12 | 109.8 |
| C8-C7-C18 | 110.7 |
| C12-C7-C18 | 105.0 |
| C7-C8-O9 | 124.8 |
| C7-C8-O10 | 111.6 |